# Calculated conformers (isolated molecules, atoms numbered as in the SMILES, hydrogens last, ±0.4 kJ/mol)

## ON[C@@H]1C[C@H]2CCCNS[C@@H]2C1

conformer,shape,relative energy (kJ/mol)
1,H13-O1-N2-C3 -126°; O1-N2-C3-C4 -174°,0.00
2,H13-O1-N2-C3 -125°; O1-N2-C3-C4 -58°,0.68
3,H13-O1-N2-C3 -126°; O1-N2-C3-C4 66°,2.69
4,H13-O1-N2-C3 -126°; O1-N2-C3-C4 71°,7.61

## ON[C@@H]1C[C@H]2CCCNS[C@H]2C1

conformer,shape,relative energy (kJ/mol)
1,H13-O1-N2-C3 -127°; O1-N2-C3-C4 -172°,0.00
2,H13-O1-N2-C3 -126°; O1-N2-C3-C4 -173°,2.45
3,H13-O1-N2-C3 -124°; O1-N2-C3-C4 -55°,4.18
4,H13-O1-N2-C3 -125°; O1-N2-C3-C4 -173°,5.12
5,H13-O1-N2-C3 126°; O1-N2-C3-C4 -77°,5.48

## ON[C@@H]1C[C@@H]2COCC[C@@H]2C[C@@]1(OC(F)(F)F)C(F)F

conformer,shape,relative energy (kJ/mol)
1,H21-O1-N2-C3 -123°; O1-N2-C3-C4 -62°; C11-C12-O13-C14 73°; C12-O13-C14-F15 -168°; C11-C12-C18-F19 69°,0.00
2,H21-O1-N2-C3 -111°; O1-N2-C3-C4 -141°; C11-C12-O13-C14 74°; C12-O13-C14-F15 -46°; C11-C12-C18-F19 -179°,18.28
3,H21-O1-N2-C3 -125°; O1-N2-C3-C4 75°; C11-C12-O13-C14 76°; C12-O13-C14-F15 72°; C11-C12-C18-F19 72°,18.31
4,H21-O1-N2-C3 -129°; O1-N2-C3-C4 -54°; C11-C12-O13-C14 67°; C12-O13-C14-F15 -163°; C11-C12-C18-F19 -46°,19.12

## ON[C@@H]1C[C@@H]2COCC[C@H]2C[C@@]1(OC(F)(F)F)C(F)F

conformer,shape,relative energy (kJ/mol)
1,H21-O1-N2-C3 -125°; O1-N2-C3-C4 -56°; C11-C12-O13-C14 51°; C12-O13-C14-F15 163°; C11-C12-C18-F19 -161°; N2 on C3 equatorial; C6 on C5 equatorial; C9 on C10 equatorial; O13 on C12 axial; C18 on C12 equatorial; C4 on C5 equatorial; C11 on C10 equatorial,0.00
2,H21-O1-N2-C3 -128°; O1-N2-C3-C4 -55°; C11-C12-O13-C14 51°; C12-O13-C14-F15 38°; C11-C12-C18-F19 -26°; N2 on C3 equatorial; C6 on C5 equatorial; C9 on C10 equatorial; O13 on C12 axial; C18 on C12 equatorial; C4 on C5 equatorial; C11 on C10 equatorial,2.42
3,H21-O1-N2-C3 -124°; O1-N2-C3-C4 75°; C11-C12-O13-C14 73°; C12-O13-C14-F15 -171°; C11-C12-C18-F19 -44°; N2 on C3 equatorial; C6 on C5 equatorial; C9 on C10 equatorial; O13 on C12 axial; C18 on C12 equatorial; C4 on C5 equatorial; C11 on C10 equatorial,8.20
4,H21-O1-N2-C3 -124°; O1-N2-C3-C4 -59°; C11-C12-O13-C14 143°; C12-O13-C14-F15 -62°; C11-C12-C18-F19 65°; N2 on C3 equatorial; C6 on C5 equatorial; C9 on C10 equatorial; O13 on C12 axial; C18 on C12 equatorial; C4 on C5 equatorial; C11 on C10 equatorial,17.19
5,H21-O1-N2-C3 -128°; O1-N2-C3-C4 -58°; C11-C12-O13-C14 152°; C12-O13-C14-F15 173°; C11-C12-C18-F19 -49°; N2 on C3 equatorial; C6 on C5 equatorial; C9 on C10 equatorial; O13 on C12 axial; C18 on C12 equatorial; C4 on C5 equatorial; C11 on C10 equatorial,21.35

## ON[C@@H]1C[C@H]2COCC[C@@H]2C[C@@]1(OC(F)(F)F)C(F)F

conformer,shape,relative energy (kJ/mol)
1,H21-O1-N2-C3 126°; O1-N2-C3-C4 -69°; C11-C12-O13-C14 33°; C12-O13-C14-F15 48°; C11-C12-C18-F19 61°; N2 on C3 axial; C6 on C5 equatorial; C9 on C10 equatorial; O13 on C12 equatorial; C18 on C12 axial; C4 on C5 equatorial; C11 on C10 equatorial,0.00
2,H21-O1-N2-C3 -127°; O1-N2-C3-C4 73°; C11-C12-O13-C14 37°; C12-O13-C14-F15 167°; C11-C12-C18-F19 69°; N2 on C3 axial; C6 on C5 equatorial; C9 on C10 equatorial; O13 on C12 equatorial; C18 on C12 axial; C4 on C5 equatorial; C11 on C10 equatorial,4.83
3,H21-O1-N2-C3 -102°; O1-N2-C3-C4 -141°; C11-C12-O13-C14 36°; C12-O13-C14-F15 -74°; C11-C12-C18-F19 61°; N2 on C3 axial; C6 on C5 equatorial; C9 on C10 equatorial; O13 on C12 equatorial; C18 on C12 axial; C4 on C5 equatorial; C11 on C10 equatorial,5.51
4,H21-O1-N2-C3 -122°; O1-N2-C3-C4 -72°; C11-C12-O13-C14 179°; C12-O13-C14-F15 71°; C11-C12-C18-F19 61°,16.82
5,H21-O1-N2-C3 -124°; O1-N2-C3-C4 -59°; C11-C12-O13-C14 65°; C12-O13-C14-F15 -165°; C11-C12-C18-F19 -172°; N2 on C3 axial; C6 on C5 equatorial; C9 on C10 equatorial; O13 on C12 equatorial; C18 on C12 axial; C4 on C5 equatorial; C11 on C10 equatorial,21.25

## ON[C@@H]1C[C@H]2NCC[C@@H]2CO1

conformer,shape,relative energy (kJ/mol)
1,H12-O1-N2-C3 -107°; O1-N2-C3-C4 -160°; N2 on C3 axial; N6 on C5 equatorial; C8 on C9 equatorial,0.00
2,H12-O1-N2-C3 -129°; O1-N2-C3-C4 63°; N2 on C3 axial; N6 on C5 equatorial; C8 on C9 equatorial,5.17
3,H12-O1-N2-C3 123°; O1-N2-C3-C4 -179°; N2 on C3 axial; N6 on C5 equatorial; C8 on C9 equatorial,5.33
4,H12-O1-N2-C3 -47°; O1-N2-C3-C4 179°; hydrogen bond O1-H···O11 2.17 Å,11.46